Computed conformers (gas phase, atoms numbered as in the SMILES, hydrogens last, ±0.1 kcal/mol)

C=CC[C@H]1CC[C@@H](CC(=O)O)CC1

conformer: shape | energy above the lowest (kcal/mol)
- 1: C1-C2-C3-C4 119°; C2-C3-C4-C5 173°; C6-C7-C8-C9 -70°; C7-C8-C9-O10 -14°; C8-C9-O11-H27 178°; C3 on C4 equatorial; C8 on C7 axial | 0.00
- 2: C1-C2-C3-C4 113°; C2-C3-C4-C5 63°; C6-C7-C8-C9 -71°; C7-C8-C9-O10 -15°; C8-C9-O11-H27 178°; C3 on C4 equatorial; C8 on C7 axial | 0.53
- 3: C1-C2-C3-C4 116°; C2-C3-C4-C5 -65°; C6-C7-C8-C9 -68°; C7-C8-C9-O10 -19°; C8-C9-O11-H27 178°; C3 on C4 axial; C8 on C7 equatorial | 3.26
- 4: C1-C2-C3-C4 114°; C2-C3-C4-C5 63°; C6-C7-C8-C9 55°; C7-C8-C9-O10 85°; C8-C9-O11-H27 -180°; C3 on C4 equatorial; C8 on C7 axial | 3.92
- 5: C1-C2-C3-C4 119°; C2-C3-C4-C5 178°; C6-C7-C8-C9 -168°; C7-C8-C9-O10 15°; C8-C9-O11-H27 -178° | 4.44

C=CC[C@H]1CC[C@H](CC(=O)O)CC1

- 1: C1-C2-C3-C4 -120°; C2-C3-C4-C5 63°; C6-C7-C8-C9 179°; C7-C8-C9-O10 117°; C8-C9-O11-H27 180°; C3 on C4 equatorial; C8 on C7 equatorial | 0.00
- 2: C1-C2-C3-C4 119°; C2-C3-C4-C5 172°; C6-C7-C8-C9 179°; C7-C8-C9-O10 115°; C8-C9-O11-H27 179°; C3 on C4 equatorial; C8 on C7 equatorial | 0.03
- 3: C1-C2-C3-C4 112°; C2-C3-C4-C5 63°; C6-C7-C8-C9 67°; C7-C8-C9-O10 21°; C8-C9-O11-H27 -178°; C3 on C4 equatorial; C8 on C7 equatorial | 0.09
- 4: C1-C2-C3-C4 112°; C2-C3-C4-C5 63°; C6-C7-C8-C9 168°; C7-C8-C9-O10 -17°; C8-C9-O11-H27 177°; C3 on C4 equatorial; C8 on C7 equatorial | 0.09
- 5: C1-C2-C3-C4 116°; C2-C3-C4-C5 -62°; C6-C7-C8-C9 70°; C7-C8-C9-O10 18°; C8-C9-O11-H27 -177°; C3 on C4 equatorial; C8 on C7 equatorial | 0.50

C=CC[C@H]1CC[C@@H](CC(C)=O)CC1

- 1: C1-C2-C3-C4 111°; C2-C3-C4-C5 61°; C6-C7-C8-C9 -167°; C7-C8-C9-C10 -168°; C3 on C4 axial; C8 on C7 equatorial | 0.00
- 2: C1-C2-C3-C4 112°; C2-C3-C4-C5 63°; C6-C7-C8-C9 -69°; C7-C8-C9-C10 168°; C3 on C4 axial; C8 on C7 equatorial | 0.02
- 3: C1-C2-C3-C4 117°; C2-C3-C4-C5 -66°; C6-C7-C8-C9 -169°; C7-C8-C9-C10 -168°; C3 on C4 axial; C8 on C7 equatorial | 2.72
- 4: C1-C2-C3-C4 117°; C2-C3-C4-C5 -64°; C6-C7-C8-C9 180°; C7-C8-C9-C10 61°; C3 on C4 axial; C8 on C7 equatorial | 3.32
- 5: C1-C2-C3-C4 118°; C2-C3-C4-C5 170°; C6-C7-C8-C9 -70°; C7-C8-C9-C10 169° | 3.78

C=CC[C@H]1CC[C@@H](CCO)CC1

- 1: C1-C2-C3-C4 117°; C2-C3-C4-C5 -65°; C6-C7-C8-C9 -64°; C7-C8-C9-O10 -173°; C8-C9-O10-H28 -62°; C3 on C4 axial; C8 on C7 equatorial | 0.00
- 2: C1-C2-C3-C4 -119°; C2-C3-C4-C5 67°; C6-C7-C8-C9 -59°; C7-C8-C9-O10 -59°; C8-C9-O10-H28 -61° | 0.39
- 3: C1-C2-C3-C4 119°; C2-C3-C4-C5 178°; C6-C7-C8-C9 -57°; C7-C8-C9-O10 -62°; C8-C9-O10-H28 65° | 0.69
- 4: C1-C2-C3-C4 -118°; C2-C3-C4-C5 67°; C6-C7-C8-C9 -60°; C7-C8-C9-O10 -180°; C8-C9-O10-H28 58° | 0.71
- 5: C1-C2-C3-C4 -120°; C2-C3-C4-C5 68°; C6-C7-C8-C9 -56°; C7-C8-C9-O10 -62°; C8-C9-O10-H28 62° | 0.78

C=CC[C@H]1CC[C@H](COC)CC1

- 1: C1-C2-C3-C4 119°; C2-C3-C4-C5 173°; C6-C7-C8-O9 62°; C7-C8-O9-C10 -179°; C3 on C4 equatorial; C8 on C7 equatorial | 0.00
- 2: C1-C2-C3-C4 -120°; C2-C3-C4-C5 64°; C6-C7-C8-O9 -62°; C7-C8-O9-C10 180°; C3 on C4 equatorial; C8 on C7 equatorial | 0.31
- 3: C1-C2-C3-C4 113°; C2-C3-C4-C5 64°; C6-C7-C8-O9 62°; C7-C8-O9-C10 -179°; C3 on C4 equatorial; C8 on C7 equatorial | 0.50
- 4: C1-C2-C3-C4 116°; C2-C3-C4-C5 -62°; C6-C7-C8-O9 62°; C7-C8-O9-C10 -180°; C3 on C4 equatorial; C8 on C7 equatorial | 0.90
- 5: C1-C2-C3-C4 119°; C2-C3-C4-C5 173°; C6-C7-C8-O9 57°; C7-C8-O9-C10 75°; C3 on C4 equatorial; C8 on C7 equatorial | 1.06